## Reaction enthalpies from bond strengths (calculated, isolated molecules, 298.15 K, bond dissociation enthalpies in kJ/mol, ±2 kJ/mol)

CC(F)CCC(F)(F)F + F → FC(F)CCC(F)(F)F + C; broken C-C in CC(F)CCC(F)(F)F 389, F-H in F 570; formed C-F in FC(F)CCC(F)(F)F 508, C-H in C 438; ΔH 959 - 946 = 13 kJ/mol

CC(C)c1cnc(N(C)C)cn1 + BrBr → CC(C)Br + CN(C)c1cnc(Br)cn1; broken C-C in CC(C)c1cnc(N(C)C)cn1 416, Br-Br in BrBr 192; formed C-Br in CC(C)Br 298, C-Br in CN(C)c1cnc(Br)cn1 329; ΔH 608 - 627 = -19 kJ/mol

N#CN1CC(c2ccccc2)CC1=O + Br → O=C1CC(c2ccccc2)CN1Br + C#N; broken N-C in N#CN1CC(c2ccccc2)CC1=O 487, Br-H in Br 365; formed N-Br in O=C1CC(c2ccccc2)CN1Br 228, C-H in C#N 528; ΔH 852 - 756 = 96 kJ/mol

O=C1C=CC(=O)C(Cl)=C1 + O → O=C1C=CC(=O)C(O)=C1 + Cl; broken C-Cl in O=C1C=CC(=O)C(Cl)=C1 399, O-H in O 496; formed C-O in O=C1C=CC(=O)C(O)=C1 495, Cl-H in Cl 431; ΔH 895 - 926 = -31 kJ/mol